## Geometry (computed, gas phase, Å, at the energy minimum)

19
C6H12S
H 0.60 0.72 -2.71
C -1.06 -0.16 1.30
H 1.03 -0.91 -1.22
S -0.51 1.56 -0.72
C 0.50 -1.01 -0.28
H 2.03 0.22 0.64
C -0.77 -0.16 -0.20
C -0.29 1.30 -2.49
H 0.53 1.02 2.19
H 0.21 -2.06 -0.18
H -1.17 0.82 -2.92
H -1.51 -1.12 1.56
C 1.34 -0.57 0.93
H 0.36 -0.57 2.91
H 1.93 -1.39 1.33
C 0.32 -0.03 1.97
H -0.18 2.29 -2.94
H -1.59 -0.57 -0.78
H -1.76 0.62 1.60
SMILES: CSC1CCCC1 (methylthiocyclopentane)

32
C9H15N4O2PS
H 0.83 2.83 1.76
H 5.64 0.22 1.05
C -1.49 -0.96 -0.83
C 4.60 -0.13 1.08
H -2.64 -2.65 -0.31
H 2.27 1.14 0.13
C 2.50 -1.49 -0.06
S 4.21 -1.02 -0.39
O 3.86 0.09 2.00
P 1.35 -0.58 -1.18
N -2.62 -1.69 -0.61
H 0.92 3.13 -0.52
H 1.80 1.50 2.41
C 1.24 1.02 -0.21
H -0.55 1.05 0.72
H 0.11 1.67 2.89
C -3.65 -0.84 -0.87
H 1.59 2.30 -1.92
H 2.28 -1.27 0.98
C -5.08 -1.19 -0.76
C 0.88 2.21 -1.10
H -5.33 -2.05 -1.38
H -5.67 -0.34 -1.09
C 0.81 1.78 2.06
C -0.15 -1.54 -0.66
N -1.81 0.25 -1.21
H -5.35 -1.43 0.27
N 0.42 0.87 0.98
H -0.12 2.09 -1.51
O -0.07 -2.70 -0.28
N -3.18 0.33 -1.23
H 2.40 -2.56 -0.24
SMILES: CN[C@H](C)[P@@](CSC=O)C(=O)c1nnc(C)[nH]1

28
C9H12FN3O2S
H -0.58 1.53 0.77
C -0.62 -0.22 -0.49
O 2.79 -0.89 0.59
C 1.49 -1.19 3.21
N 1.72 -0.97 -1.32
F 1.46 1.05 2.53
H 2.36 -0.82 3.79
H -0.17 -0.74 -3.19
H -1.21 -1.15 -0.52
H 0.89 1.37 -2.27
N -0.99 0.53 -1.68
H -0.92 0.31 2.94
H -1.81 -1.13 -2.65
N 2.86 -1.16 -0.83
H -0.57 2.25 -2.76
C -0.12 1.67 -1.96
C 0.99 -0.20 2.15
C 0.83 -0.57 -0.35
S -2.82 0.69 0.91
H -0.88 -1.22 2.07
H -2.96 1.05 -0.38
C -1.12 -0.32 -2.86
C -1.02 0.53 0.79
H -1.53 0.28 -3.67
C -0.53 -0.18 2.05
O 0.98 -2.26 3.40
C 1.53 -0.54 0.81
H -0.04 2.31 -1.08
SMILES: CN(C)[C@H]1c2nnoc2[C@](F)(C=O)C[C@@H]1S

28
C9H12FN3O2S
O 1.60 1.79 1.91
H 1.65 -2.04 0.38
O 1.68 2.07 -2.00
F -0.06 3.66 0.48
H -0.73 -3.80 0.67
N -0.43 -1.88 -0.06
C -0.84 -2.77 1.02
H -1.81 2.03 -0.13
H 1.01 -3.16 -0.84
H -2.03 -1.47 -1.86
C 0.70 1.49 0.98
H -1.69 -0.46 0.73
N 0.96 -0.28 2.22
H -1.12 2.38 -1.71
C 0.28 2.44 -0.08
C 0.94 -2.14 -0.45
C 1.44 2.73 -1.03
C -0.82 0.35 -1.05
H -1.89 -2.60 1.25
S -2.28 -0.16 -2.01
C 0.28 0.21 1.12
H 0.06 0.18 -1.66
C -0.72 -0.48 0.24
H 2.04 3.61 -0.74
C -0.95 1.85 -0.78
H -0.24 -2.65 1.93
H 1.25 -1.47 -1.25
N 1.72 0.58 2.71
SMILES: CN(C)[C@H]1c2nnoc2[C@@](F)(C=O)C[C@@H]1S